Enthalpies of homolysis, calculated (isolated molecules, 298.15 K, ±1.9 kJ/mol)

CC(C)(C)CC(=O)CN:

{"bond": "C-C", "radicals_formed": "methyl radical ([CH3]) + C[C](C)CC(=O)CN", "enthalpy_of_homolysis_kj_per_mol": 360.7}
{"bond": "C-C", "radicals_formed": "tert-butyl radical (C[C](C)C) + [CH2]C(=O)CN", "enthalpy_of_homolysis_kj_per_mol": 337.1}
{"bond": "C-C", "radicals_formed": "[CH2]C(C)(C)C + NC[C]=O", "enthalpy_of_homolysis_kj_per_mol": 348.3}
{"bond": "C-C", "radicals_formed": "CC(C)(C)C[C]=O + [CH2]N", "enthalpy_of_homolysis_kj_per_mol": 318.4}
{"bond": "C-N", "radicals_formed": "[CH2]C(=O)CC(C)(C)C + amino radical ([NH2])", "enthalpy_of_homolysis_kj_per_mol": 336.8}
{"bond": "C-H", "radicals_formed": "[CH2]C(C)(C)CC(=O)CN + hydrogen atom ([H])", "enthalpy_of_homolysis_kj_per_mol": 427.7}
{"bond": "C-H", "radicals_formed": "CC(C)(C)[CH]C(=O)CN + hydrogen atom ([H])", "enthalpy_of_homolysis_kj_per_mol": 387.1}
{"bond": "C-H", "radicals_formed": "CC(C)(C)CC(=O)[CH]N + hydrogen atom ([H])", "enthalpy_of_homolysis_kj_per_mol": 317.8}
{"bond": "N-H", "radicals_formed": "CC(C)(C)CC(=O)C[NH] + hydrogen atom ([H])", "enthalpy_of_homolysis_kj_per_mol": 419.4}

CC(C)(C)CC(=O)O:

{"bond": "C-C", "radicals_formed": "methyl radical ([CH3]) + C[C](C)CC(=O)O", "enthalpy_of_homolysis_kj_per_mol": 362.5}
{"bond": "C-C", "radicals_formed": "tert-butyl radical (C[C](C)C) + [CH2]C(=O)O", "enthalpy_of_homolysis_kj_per_mol": 346.6}
{"bond": "C-C", "radicals_formed": "[CH2]C(C)(C)C + O=[C]O", "enthalpy_of_homolysis_kj_per_mol": 388.7}
{"bond": "C-O", "radicals_formed": "CC(C)(C)C[C]=O + hydroxyl radical ([OH])", "enthalpy_of_homolysis_kj_per_mol": 454.1}
{"bond": "C-H", "radicals_formed": "[CH2]C(C)(C)CC(=O)O + hydrogen atom ([H])", "enthalpy_of_homolysis_kj_per_mol": 430.0}
{"bond": "C-H", "radicals_formed": "CC(C)(C)[CH]C(=O)O + hydrogen atom ([H])", "enthalpy_of_homolysis_kj_per_mol": 395.9}
{"bond": "O-H", "radicals_formed": "CC(C)(C)CC([O])=O + hydrogen atom ([H])", "enthalpy_of_homolysis_kj_per_mol": 454.9}

CC(C)(C)CC=O:

{"bond": "C-C", "radicals_formed": "methyl radical ([CH3]) + C[C](C)CC=O", "enthalpy_of_homolysis_kj_per_mol": 360.5}
{"bond": "C-C", "radicals_formed": "tert-butyl radical (C[C](C)C) + [CH2]C=O", "enthalpy_of_homolysis_kj_per_mol": 331.7}
{"bond": "C-C", "radicals_formed": "[CH2]C(C)(C)C + formyl radical ([CH]=O)", "enthalpy_of_homolysis_kj_per_mol": 348.6}
{"bond": "C-H", "radicals_formed": "[CH2]C(C)(C)CC=O + hydrogen atom ([H])", "enthalpy_of_homolysis_kj_per_mol": 427.4}
{"bond": "C-H", "radicals_formed": "CC(C)(C)[CH]C=O + hydrogen atom ([H])", "enthalpy_of_homolysis_kj_per_mol": 381.8}
{"bond": "C-H", "radicals_formed": "CC(C)(C)C[C]=O + hydrogen atom ([H])", "enthalpy_of_homolysis_kj_per_mol": 368.8}

acetone (CC(C)=O):

{"bond": "C-C", "radicals_formed": "methyl radical ([CH3]) + acetyl radical (C[C]=O)", "enthalpy_of_homolysis_kj_per_mol": 352.2}
{"bond": "C-H", "radicals_formed": "[CH2]C(C)=O + hydrogen atom ([H])", "enthalpy_of_homolysis_kj_per_mol": 403.2}